Effects of one substituent (computed, gas phase, 298.15 K, ±2 kJ/mol)

Deprotonation enthalpy

substituent: molecule, product, deprotonation enthalpy (kJ/mol)
carbamoyl: NC(=O)CC(N)C[N+](=O)[O-], [NH-]C(CC(N)=O)C[N+](=O)[O-], 1511
methoxycarbonyl: COC(=O)CC(N)C[N+](=O)[O-], COC(=O)CC([NH-])C[N+](=O)[O-], 1563
methylthio: CSCC(N)C[N+](=O)[O-], CSCC([NH-])C[N+](=O)[O-], 1563
methyl: CCC(N)C[N+](=O)[O-], CCC([NH-])C[N+](=O)[O-], 1575
methoxy: COCC(N)C[N+](=O)[O-], COCC([NH-])C[N+](=O)[O-], 1582

Hydrolysis of the C(=O)-N bond with O

substituent: molecule, product, reaction enthalpy (kJ/mol)
acetoxy: CC(=O)OCNC(=O)C(N)OC(C)=O, CC(=O)OC(N)C(=O)O + CC(=O)OCN, 27
mercapto: CC(=O)OC(N)C(=O)NCS, CC(=O)OC(N)C(=O)O + NCS, 33
methylsulfonyl: CC(=O)OC(N)C(=O)NCS(C)(=O)=O, CC(=O)OC(N)C(=O)O + CS(=O)(=O)CN, 38
methoxycarbonyl: COC(=O)CNC(=O)C(N)OC(C)=O, CC(=O)OC(N)C(=O)O + COC(=O)CN, 39
aminomethyl: CC(=O)OC(N)C(=O)NCCN, CC(=O)OC(N)C(=O)O + NCCN, 45